## Conformers (calculated, gas phase, atoms numbered as in the SMILES, hydrogens last, ±0.4 kJ/mol)

### NC[C@@H]1CCCN1

| conformer | shape | energy above the lowest (kJ/mol) |
| --- | --- | --- |
| 1 | H8-N1-C2-C3 -65°; N1-C2-C3-C4 173° | 0.0 |
| 2 | H8-N1-C2-C3 -69°; N1-C2-C3-C4 59° | 1.5 |
| 3 | H8-N1-C2-C3 -46°; N1-C2-C3-C4 174° | 3.1 |
| 4 | H8-N1-C2-C3 57°; N1-C2-C3-C4 176° | 3.2 |
| 5 | H8-N1-C2-C3 -174°; N1-C2-C3-C4 -66° | 5.4 |

### NC[C@@H]1CCCOCC1

| conformer | shape | energy above the lowest (kJ/mol) |
| --- | --- | --- |
| 1 | H10-N1-C2-C3 -70°; N1-C2-C3-C4 -65° | 0.0 |
| 2 | H10-N1-C2-C3 -176°; N1-C2-C3-C4 -175° | 0.8 |
| 3 | H10-N1-C2-C3 -174°; N1-C2-C3-C4 -176° | 1.9 |
| 4 | H10-N1-C2-C3 60°; N1-C2-C3-C4 61° | 2.3 |
| 5 | H10-N1-C2-C3 61°; N1-C2-C3-C4 -67° | 2.3 |

### NC[C@@H]1CCCS[C@@H](S(=O)(=O)c2cn[nH]c2)C1

| conformer | shape | energy above the lowest (kJ/mol) |
| --- | --- | --- |
| 1 | H18-N1-C2-C3 -179°; N1-C2-C3-C4 -176°; S7-C8-S9-O10 -170°; C8-S9-C12-C13 86° | 0.0 |
| 2 | H18-N1-C2-C3 -70°; N1-C2-C3-C4 -65°; S7-C8-S9-O10 -179°; C8-S9-C12-C13 83° | 2.0 |
| 3 | H18-N1-C2-C3 174°; N1-C2-C3-C4 -57°; S7-C8-S9-O10 -54°; C8-S9-C12-C13 90° | 3.9 |
| 4 | H18-N1-C2-C3 175°; N1-C2-C3-C4 -58°; S7-C8-S9-O10 60°; C8-S9-C12-C13 85° | 4.7 |
| 5 | H18-N1-C2-C3 173°; N1-C2-C3-C4 -57°; S7-C8-S9-O10 -55°; C8-S9-C12-C13 -84° | 5.3 |

### NC[C@@H]1CCCS[C@H](S(=O)(=O)c2cn[nH]c2)C1

| conformer | shape | energy above the lowest (kJ/mol) |
| --- | --- | --- |
| 1 | H18-N1-C2-C3 -71°; N1-C2-C3-C4 -63°; S7-C8-S9-O10 -59°; C8-S9-C12-C13 -84° | 0.0 |
| 2 | H18-N1-C2-C3 -79°; N1-C2-C3-C4 -174°; S7-C8-S9-O10 -59°; C8-S9-C12-C13 -85° | 1.1 |
| 3 | H18-N1-C2-C3 -71°; N1-C2-C3-C4 -62°; S7-C8-S9-O10 -172°; C8-S9-C12-C13 85° | 2.1 |
| 4 | H18-N1-C2-C3 -77°; N1-C2-C3-C4 63°; S7-C8-S9-O10 -174°; C8-S9-C12-C13 85° | 2.4 |
| 5 | H18-N1-C2-C3 -76°; N1-C2-C3-C4 -172°; S7-C8-S9-O10 -173°; C8-S9-C12-C13 -87° | 2.5 |

### NC[C@@H]1CCCc2c1ncc1ncccc21

| conformer | shape | energy above the lowest (kJ/mol) |
| --- | --- | --- |
| 1 | H17-N1-C2-C3 -166°; N1-C2-C3-C4 70° | 0.0 |
| 2 | H17-N1-C2-C3 176°; N1-C2-C3-C4 -154°; hydrogen bond N1-H···N9 2.26 Å | 1.7 |
| 3 | H17-N1-C2-C3 -72°; N1-C2-C3-C4 -65° | 2.0 |
| 4 | H17-N1-C2-C3 -54°; N1-C2-C3-C4 71° | 2.4 |
| 5 | H17-N1-C2-C3 -49°; N1-C2-C3-C4 -158°; hydrogen bond N1-H···N9 2.25 Å | 5.4 |

### NC[C@@H]1CCCc2ccccc2C1

| conformer | shape | energy above the lowest (kJ/mol) |
| --- | --- | --- |
| 1 | H14-N1-C2-C3 69°; N1-C2-C3-C4 -172° | 0.0 |
| 2 | H14-N1-C2-C3 -63°; N1-C2-C3-C4 -170° | 2.4 |
| 3 | H14-N1-C2-C3 173°; N1-C2-C3-C4 -62° | 2.5 |
| 4 | H14-N1-C2-C3 -54°; N1-C2-C3-C4 -62° | 2.6 |
| 5 | H14-N1-C2-C3 67°; N1-C2-C3-C4 -171° | 14.1 |